## Bond dissociation enthalpies (computed, isolated molecules, 298.15 K, machine-learned potential, ±2 kJ/mol)

### O=C(O)C1CCOC1=O

bond,radicals formed,bond dissociation enthalpy (kJ/mol)
O-H,[O]C(=O)C1CCOC1=O + [H],471
C-O,O=[C]C1CCOC1=O + [OH],466
C-H,O=C(O)C1[CH]COC1=O + [H],419
C-H,O=C(O)C1C[CH]OC1=O + [H],411
C-H,O=C(O)[C]1CCOC1=O + [H],376
C-C,O=[C]O + O=C1[CH]CCO1,361

### CSn1ccc(=O)cc1

bond,radicals formed,bond dissociation enthalpy (kJ/mol)
C-H,CSn1c[c]c(=O)cc1 + [H],483
C-H,CSn1[c]cc(=O)cc1 + [H],470
C-H,[CH2]Sn1ccc(=O)cc1 + [H],402
C-S,[CH3] + O=c1ccn([S])cc1,264
N-S,C[S] + O=C1C=C[N]C=C1,225

### CSCC(N)CN(C)C

bond,radicals formed,bond dissociation enthalpy (kJ/mol)
N-H,CSCC([NH])CN(C)C + [H],420
C-H,CS[CH]C(N)CN(C)C + [H],393
C-H,[CH2]SCC(N)CN(C)C + [H],390
C-H,[CH2]N(C)CC(N)CSC + [H],388
C-H,CSCC(N)[CH]N(C)C + [H],385
C-H,CSC[C](N)CN(C)C + [H],370
C-N,CSC[CH]CN(C)C + [NH2],356
C-N,[CH2]C(N)CSC + C[N]C,332
C-N,C[N]CC(N)CSC + [CH3],323
C-C,[CH2]SC + CN(C)C[CH]N,309
C-S,C[S] + [CH2]C(N)CN(C)C,306
C-C,CSC[CH]N + [CH2]N(C)C,305
C-S,[CH3] + CN(C)CC(N)C[S],304

### ON=Cc1cccs1

bond,radicals formed,bond dissociation enthalpy (kJ/mol)
C-C,[CH]=NO + [c]1cccs1,491
C-H,ON=Cc1cc[c]s1 + [H],490
C-H,ON=Cc1c[c]cs1 + [H],484
C-H,ON=Cc1[c]ccs1 + [H],484
C-H,ON=[C]c1cccs1 + [H],435
O-H,[O]N=Cc1cccs1 + [H],350
N-O,[OH] + [N]=Cc1cccs1,266